Reaction enthalpies from bond strengths (calculated, gas phase, 298.15 K, bond dissociation enthalpies in kcal/mol, ±0.6 kcal/mol)

COC1CC(OC(C)=O)CCC1=O + [H][H] -> CC(=O)OC1CCC(=O)C(O)C1 + C
Broken: O-C in COC1CC(OC(C)=O)CCC1=O 82.9, H-H in [H][H] 104.1
Formed: O-H in CC(=O)OC1CCC(=O)C(O)C1 108.6, C-H in C 104.7
ΔH = 187.0 - 213.3 = -26.3 kcal/mol

COC1CCC(=O)C(C(C)(C)C)C1 + N -> CN + CC(C)(C)C1CC(O)CCC1=O
Broken: C-O in COC1CCC(=O)C(C(C)(C)C)C1 84.8, N-H in N 107.2
Formed: C-N in CN 84.2, O-H in CC(C)(C)C1CC(O)CCC1=O 106.3
ΔH = 192.0 - 190.5 = 1.5 kcal/mol